Bonds broken and formed (calculated, gas phase, 298.15 K, bond dissociation enthalpies in kJ/mol, ±2 kJ/mol):

CC(C)(C)COCN + CCl → C + CC(C)(CCl)COCN
Broken: H-C in CC(C)(C)COCN 428.7, C-Cl in CCl 349.7
Formed: H-C in C 438.0, C-Cl in CC(C)(CCl)COCN 362.4
ΔH = 778.4 - 800.4 = -22.0 kJ/mol